Calculated enthalpies of isomers (isolated molecules, 298.15 K)

C13H15ClFN5O3S (±0.015 eV)

| isomer | ΔH relative to the lowest isomer listed (eV) |
| --- | --- |
| Cc1c(/N=C\C[C@@H](CF)c2nn[nH]n2)cc(O)c(Cl)c1S(C)(=O)=O | 0.000 |
| Cc1c(/N=C/C[C@@H](CF)c2nn[nH]n2)cc(O)c(Cl)c1S(C)(=O)=O | 0.076 |

C7H10O (±0.008 eV)

| isomer | ΔH relative to the lowest isomer listed (eV) |
| --- | --- |
| C=C[C@@H]1O[C@H]1C1CC1 | 0.000 |
| C=C[C@@H]1O[C@@H]1C1CC1 | 0.056 |

C5H10ClNOS (±0.018 eV)

| isomer | ΔH relative to the lowest isomer listed (eV) |
| --- | --- |
| NCCSC(=O)CCCl | 0.000 |
| CSCC(=O)N(C)CCl | 0.008 |

C9H17N3O3S (±0.011 eV)

| isomer | ΔH relative to the lowest isomer listed (eV) |
| --- | --- |
| CS[C@@H]1[C@@H](CNC(=O)O)N(C(C)=O)C[C@@H]1N | 0.000 |
| CS[C@@H]1[C@@H](N)CN(C(C)=O)[C@H]1CNC(=O)O | 0.038 |
| CS[C@H]1[C@@H](CNC(=O)O)N(C(C)=O)C[C@@H]1N | 0.081 |
| CS[C@@H]1[C@H](N)CN(C(C)=O)[C@@H]1CNC(=O)O | 0.096 |

C5H11NO2 (±0.008 eV)

| isomer | ΔH relative to the lowest isomer listed (eV) |
| --- | --- |
| NC[C@@H]1C[C@H](O)CO1 | 0.000 |
| NC[C@@H]1C[C@@H](O)CO1 | 0.176 |

C13H19N3OS (±0.012 eV)

| isomer | ΔH relative to the lowest isomer listed (eV) |
| --- | --- |
| c1cc(CCO[C@@H]2CCN[C@H]3CCS[C@H]32)cnn1 | 0.000 |
| c1cc(CCO[C@@H]2CCN[C@@H]3CCS[C@@H]32)cnn1 | 0.045 |
| c1cc(CCO[C@@H]2CCN[C@@H]3CCS[C@H]32)cnn1 | 0.066 |
| c1cc(CCO[C@@H]2CCN[C@H]3CCS[C@@H]32)cnn1 | 0.112 |